Distorted molecules: calculated positions (Å), relaxed positions (Å), forces (eV/Å, ±0.009) and work on the way back, half of force times distance (eV); atoms in the order of the SMILES, hydrogens last

C#C[C@@H](Cl)CCCc1ccccc1

Positions:
C1 -1.280 2.565 3.284
C2 -1.379 1.795 2.235
C3 -1.649 1.628 0.940
Cl4 -3.061 2.040 -0.068
C5 -0.428 1.640 -0.060
C6 -0.559 1.046 -1.598
C7 -0.876 -0.292 -1.444
C8 0.235 -0.981 -0.780
C9 0.135 -1.777 0.299
C10 1.022 -2.492 0.977
C11 2.392 -2.483 0.476
C12 2.648 -1.744 -0.788
C13 1.572 -0.898 -1.529
H14 -0.816 2.979 4.285
H15 -1.853 0.445 0.824
H16 -0.404 2.979 -0.128
H17 0.468 1.330 0.427
H18 -1.428 1.869 -1.823
H19 0.354 1.544 -2.103
H20 -1.791 -0.348 -1.069
H21 -0.986 -0.649 -2.703
H22 -1.026 -1.772 0.679
H23 0.715 -3.166 1.661
H24 3.198 -2.970 0.946
H25 3.522 -1.696 -1.122
H26 1.631 -0.556 -2.271

Relaxed positions:
C1 -1.154 2.551 3.262
C2 -1.380 2.063 2.183
C3 -1.606 1.476 0.872
Cl4 -3.182 2.067 0.220
C5 -0.470 1.792 -0.094
C6 -0.652 1.220 -1.494
C7 -0.863 -0.296 -1.533
C8 0.239 -1.064 -0.852
C9 -0.008 -1.825 0.290
C10 1.019 -2.507 0.935
C11 2.316 -2.438 0.442
C12 2.577 -1.688 -0.700
C13 1.547 -1.009 -1.339
H14 -0.964 2.982 4.213
H15 -1.734 0.402 0.975
H16 -0.355 2.875 -0.143
H17 0.438 1.387 0.360
H18 -1.497 1.708 -1.981
H19 0.237 1.475 -2.073
H20 -1.820 -0.550 -1.074
H21 -0.933 -0.606 -2.578
H22 -1.018 -1.894 0.674
H23 0.805 -3.092 1.818
H24 3.117 -2.966 0.941
H25 3.582 -1.634 -1.096
H26 1.759 -0.430 -2.230

Forces:
C1 1.344 -2.600 -1.728
C2 0.529 6.394 8.703
C3 0.015 -7.674 -7.164
Cl4 -0.906 1.361 0.905
C5 -0.295 5.687 -0.662
C6 -0.408 10.245 2.588
C7 2.377 -3.475 -6.532
C8 4.650 0.076 -4.223
C9 -6.663 1.153 1.212
C10 5.470 0.070 -2.282
C11 -2.675 2.487 -2.823
C12 -9.934 1.219 2.984
C13 -2.259 -12.633 24.386
H14 -1.493 -1.194 -2.573
H15 0.282 1.796 0.852
H16 0.694 -3.658 -0.247
H17 0.530 -0.230 0.505
H18 1.602 -2.709 -0.662
H19 -1.216 -1.768 0.578
H20 -3.848 -0.905 1.879
H21 0.138 0.115 3.490
H22 2.825 -0.377 -0.590
H23 -0.693 -1.711 2.518
H24 0.669 -0.608 0.438
H25 7.265 0.100 -2.802
H26 2.001 8.840 -18.751

Work:
C1 0.122
C2 0.630
C3 0.827
Cl4 0.204
C5 0.450
C6 1.045
C7 0.313
C8 0.158
C9 0.443
C10 0.039
C11 0.206
C12 0.518
C13 3.046
H14 0.201
H15 0.042
H16 0.209
H17 -0.031
H18 0.215
H19 0.141
H20 0.143
H21 0.224
H22 0.036
H23 0.103
H24 -0.029
H25 0.185
H26 0.301

Sum of the work: 9.740 eV. Energy above the relaxed shape: 9.746 eV

Nc1ccc(CBCCO)cc1

Positions:
N1 2.398 -0.916 2.831
C2 1.902 -0.411 1.731
C3 1.893 -1.077 0.442
C4 1.344 -0.467 -0.614
C5 0.671 0.966 -0.604
C6 -0.220 1.570 -1.693
B7 -1.483 1.040 -1.247
C8 -1.970 -0.385 -1.630
C9 -2.574 -1.069 -0.418
O10 -1.887 -1.166 0.674
C11 0.574 1.530 0.677
C12 1.395 0.972 1.646
H13 3.317 -1.676 2.551
H14 2.665 -0.439 3.652
H15 2.308 -1.849 0.248
H16 1.359 -1.029 -1.642
H17 0.418 1.097 -2.543
H18 0.099 2.606 -1.584
H19 -2.107 1.851 -0.546
H20 -2.800 -0.268 -2.506
H21 -1.340 -0.859 -2.062
H22 -3.031 -1.952 -0.721
H23 -3.564 -0.490 -0.091
H24 -0.930 -1.533 0.222
H25 0.388 2.476 0.863
H26 1.308 1.399 2.722

Relaxed positions:
N1 2.424 -1.040 2.759
C2 1.886 -0.376 1.657
C3 1.875 -0.982 0.398
C4 1.286 -0.345 -0.685
C5 0.698 0.917 -0.557
C6 -0.037 1.564 -1.715
B7 -1.452 1.080 -1.252
C8 -2.015 -0.332 -1.634
C9 -2.668 -1.066 -0.471
O10 -1.811 -1.161 0.658
C11 0.706 1.507 0.709
C12 1.293 0.880 1.797
H13 3.144 -1.706 2.536
H14 2.699 -0.437 3.516
H15 2.331 -1.955 0.270
H16 1.294 -0.832 -1.652
H17 0.309 1.140 -2.657
H18 0.114 2.642 -1.714
H19 -2.089 1.776 -0.517
H20 -2.780 -0.161 -2.406
H21 -1.258 -0.969 -2.103
H22 -3.001 -2.062 -0.778
H23 -3.542 -0.514 -0.126
H24 -0.931 -1.405 0.358
H25 0.242 2.476 0.842
H26 1.285 1.361 2.766

Forces:
N1 5.085 -5.974 0.206
C2 -1.957 4.329 -4.636
C3 -4.278 9.581 4.269
C4 -2.905 3.446 -3.994
C5 -0.213 -3.651 2.059
C6 6.796 0.006 -2.578
B7 -3.052 0.314 0.975
C8 -9.282 6.479 3.671
C9 -6.608 2.910 -2.909
O10 7.865 -2.080 1.255
C11 3.787 -4.647 -1.756
C12 -0.252 -2.592 4.804
H13 -3.676 2.821 1.387
H14 -0.113 1.113 0.443
H15 5.172 -9.959 -1.646
H16 -0.001 1.257 1.970
H17 -1.863 1.004 0.354
H18 -0.776 0.234 -0.556
H19 0.097 -1.006 -0.299
H20 1.420 -0.044 2.164
H21 8.139 -6.253 -5.001
H22 -0.469 -2.364 -0.673
H23 1.799 -0.537 -0.863
H24 -3.195 1.395 2.817
H25 -1.942 4.409 0.439
H26 0.422 -0.190 -1.901

Work:
N1 0.429
C2 0.263
C3 0.400
C4 0.436
C5 0.135
C6 0.650
B7 -0.043
C8 0.373
C9 0.392
O10 0.284
C11 0.275
C12 0.495
H13 0.265
H14 -0.031
H15 0.569
H16 0.114
H17 0.103
H18 0.035
H19 0.034
H20 0.120
H21 0.780
H22 0.142
H23 0.041
H24 0.282
H25 0.137
H26 -0.043

Sum of the work: 6.638 eV. Energy above the relaxed shape: 6.667 eV